## Computed bonds broken and formed (gas phase, 298.15 K, bond dissociation enthalpies in kcal/mol, machine-learned potential, ±0.6 kcal/mol)

C=Cc1cccc(S(=O)(=O)NCC(=O)OC)c1 + N -> COC(N)=O + C=Cc1cccc(S(=O)(=O)NC)c1
Broken: C-C in C=Cc1cccc(S(=O)(=O)NCC(=O)OC)c1 89.3, N-H in N 107.2
Formed: C-N in COC(N)=O 104.2, C-H in C=Cc1cccc(S(=O)(=O)NC)c1 95.9
ΔH = 196.5 - 200.1 = -3.6 kcal/mol

CN=C(CS(C)(=O)=O)OC + [H][H] -> CO + CN=CCS(C)(=O)=O
Broken: O-C in CN=C(CS(C)(=O)=O)OC 96.0, H-H in [H][H] 104.1
Formed: O-H in CO 104.7, C-H in CN=CCS(C)(=O)=O 98.5
ΔH = 200.1 - 203.2 = -3.1 kcal/mol